## Conformers of CO[C@@H]1CSCCC[C@@H]1S(=O)(=O)N[C@@]12CCCS[C@@H]1[C@@H](N)CCC2, calculated (isolated molecules, atoms numbered as in the SMILES, hydrogens last, from a machine-learned potential, ±0.1 kcal/mol)

conformer  shape                                                                                                                                                                                                                                                                                    energy above the lowest (kcal/mol)
1          C1-O2-C3-C4 -80°; C8-C9-S10-O11 11°; C9-S10-N13-C14 160°; S10-N13-C14-C15 49°; C19-C20-N21-H47 -61°; N13 on C14 axial; C24 on C14 equatorial; C20 on C19 axial; N13 on C14 equatorial; C15 on C14 axial; S18 on C19 equatorial; N21 on C20 equatorial; hydrogen bond N13-H···O2 2.12 Å   0.00
2          C1-O2-C3-C4 -148°; C8-C9-S10-O11 47°; C9-S10-N13-C14 -163°; S10-N13-C14-C15 -44°; C19-C20-N21-H47 -64°; N13 on C14 equatorial; C24 on C14 axial; C20 on C19 equatorial; N13 on C14 axial; C15 on C14 equatorial; S18 on C19 axial; N21 on C20 axial; hydrogen bond N13-H···O2 2.15 Å     1.20
3          C1-O2-C3-C4 -153°; C8-C9-S10-O11 16°; C9-S10-N13-C14 157°; S10-N13-C14-C15 49°; C19-C20-N21-H47 168°; N13 on C14 axial; C24 on C14 equatorial; C20 on C19 axial; N13 on C14 equatorial; C15 on C14 axial; S18 on C19 equatorial; N21 on C20 equatorial; hydrogen bond N13-H···O2 2.19 Å  2.06
4          C1-O2-C3-C4 -82°; C8-C9-S10-O11 -177°; C9-S10-N13-C14 106°; S10-N13-C14-C15 -174°; C19-C20-N21-H47 -49°                                                                                                                                                                                  4.90
5          C1-O2-C3-C4 74°; C8-C9-S10-O11 -63°; C9-S10-N13-C14 134°; S10-N13-C14-C15 54°; C19-C20-N21-H47 58°; N13 on C14 axial; C24 on C14 equatorial; C20 on C19 axial; N13 on C14 equatorial; C15 on C14 axial; S18 on C19 equatorial; N21 on C20 equatorial                                     6.26